Conformers (computed, gas phase, atoms numbered as in the SMILES, hydrogens last, machine-learned potential, ±0.1 kcal/mol)

C[S@@](=O)[C@H](Br)CCC1CC1:

conformer: shape | energy above the lowest (kcal/mol)
1: C1-S2-C4-Br5 71°; S2-C4-C6-C7 -161°; C4-C6-C7-C8 -179°; C6-C7-C8-C9 154° | 0.00
2: C1-S2-C4-Br5 71°; S2-C4-C6-C7 -166°; C4-C6-C7-C8 60°; C6-C7-C8-C9 76° | 0.42
3: C1-S2-C4-Br5 76°; S2-C4-C6-C7 -68°; C4-C6-C7-C8 -64°; C6-C7-C8-C9 163° | 0.98
4: C1-S2-C4-Br5 -55°; S2-C4-C6-C7 -175°; C4-C6-C7-C8 55°; C6-C7-C8-C9 75° | 1.07

C[S@@](=O)[C@@H](Br)CCCF:

1: C1-S2-C4-Br5 72°; S2-C4-C6-C7 175°; C4-C6-C7-C8 -68°; C6-C7-C8-F9 69° | 0.00
2: C1-S2-C4-Br5 70°; S2-C4-C6-C7 171°; C4-C6-C7-C8 -179°; C6-C7-C8-F9 -63° | 0.12
3: C1-S2-C4-Br5 73°; S2-C4-C6-C7 -57°; C4-C6-C7-C8 -172°; C6-C7-C8-F9 -59° | 0.51
4: C1-S2-C4-Br5 76°; S2-C4-C6-C7 82°; C4-C6-C7-C8 77°; C6-C7-C8-F9 -66° | 1.26
5: C1-S2-C4-Br5 69°; S2-C4-C6-C7 77°; C4-C6-C7-C8 176°; C6-C7-C8-F9 62° | 1.56

C[S@@](=O)[C@H](Br)CCCF:

1: C1-S2-C4-Br5 73°; S2-C4-C6-C7 -162°; C4-C6-C7-C8 -177°; C6-C7-C8-F9 -60° | 0.00
2: C1-S2-C4-Br5 76°; S2-C4-C6-C7 -58°; C4-C6-C7-C8 -54°; C6-C7-C8-F9 -51° | 0.36
3: C1-S2-C4-Br5 71°; S2-C4-C6-C7 -171°; C4-C6-C7-C8 58°; C6-C7-C8-F9 56° | 0.74
4: C1-S2-C4-Br5 75°; S2-C4-C6-C7 -64°; C4-C6-C7-C8 -173°; C6-C7-C8-F9 61° | 1.10

C[S@@](=O)[C@@H](Br)CCS:

1: C1-S2-C4-Br5 71°; S2-C4-C6-C7 173°; C4-C6-C7-S8 -59°; C6-C7-S8-H17 -62° | 0.00
2: C1-S2-C4-Br5 67°; S2-C4-C6-C7 65°; C4-C6-C7-S8 52°; C6-C7-S8-H17 -85° | 0.62
3: C1-S2-C4-Br5 74°; S2-C4-C6-C7 -59°; C4-C6-C7-S8 -179°; C6-C7-S8-H17 -65° | 1.01
4: C1-S2-C4-Br5 75°; S2-C4-C6-C7 83°; C4-C6-C7-S8 63°; C6-C7-S8-H17 63° | 1.01
5: C1-S2-C4-Br5 70°; S2-C4-C6-C7 171°; C4-C6-C7-S8 -180°; C6-C7-S8-H17 60° | 1.05